Proton affinities of O=[N+]([O-])c1ccc(CS)cc1, computed (isolated molecules, 298.15 K, from a machine-learned potential, ±2 kJ/mol)

ion formed: atom; proton affinity (kJ/mol)
O=[N+]([O-])c1ccc(C[SH2+])cc1: S; 770